Computed tautomeric equilibria (gas phase, 298.15 K, ±0.5 kcal/mol)

tautomer A: tautomer B | ΔH (A to B) (kcal/mol) | ΔG (A to B) (kcal/mol)
- COC(=O)C1CCCS1: COC(O)=C1CCCS1 | 27.0 | 26.2
- CC(=O)C1(C)CCCC1: C=C(O)C1(C)CCCC1 | 11.6 | 12.4
- N#CCC(=O)c1cccc(-c2ccccc2)c1: N#CC=C(O)c1cccc(-c2ccccc2)c1 | 3.6 | 3.7
- CN(C)C(N)CCC(=O)O: CN(C)C(N)CC=C(O)O | 19.9 | 20.3
- NC(C(=O)OCC(=O)O)[N+](=O)[O-]: N=C(C(O)OCC(=O)O)[N+](=O)[O-] | 21.5 | 22.2
- NC(C(=O)OCC(=O)O)[N+](=O)[O-]: NC(C(=O)OC=C(O)O)[N+](=O)[O-] | 22.9 | 23.0
- NC(C(=O)OCC(=O)O)[N+](=O)[O-]: NC(=C(O)OC=C(O)O)[N+](=O)[O-] | 38.0 | 38.1
- NC(C(=O)OCC(=O)O)[N+](=O)[O-]: N=C(C(O)OC=C(O)O)[N+](=O)[O-] | 45.8 | 46.5
- CC1CCC(=O)C(C(C)(C)C)C1: CC1CC=C(O)C(C(C)(C)C)C1 | 11.2 | 11.4
- CC1CCC(=O)C(C(C)(C)C)C1: CC1CCC(O)=C(C(C)(C)C)C1 | 11.9 | 11.7
- COC(=O)CC(O)OC: COC(O)=CC(O)OC | 25.3 | 24.8
- CC(=O)OCC(C#N)CO: C=C(O)OCC(C#N)CO | 29.3 | 29.9